**Bonds broken and formed (calculated, isolated molecules, 298.15 K, bond dissociation enthalpies in kcal/mol, ±0.5 kcal/mol)**

COCC(=N)P(C)C + hydrogen sulfide (S) → COCC(=N)S + CPC: ΔH 4.3 kcal/mol
  broken: C-P in COCC(=N)P(C)C 70.6, S-H in hydrogen sulfide (S) 90.9
  formed: C-S in COCC(=N)S 77.1, P-H in CPC 80.1